Computed conformers (gas phase, atoms numbered as in the SMILES, hydrogens last, ±0.1 kcal/mol):

C#Cc1nc(C#C[C@@H]2[C@H](OC)NC[C@H]2Br)sc1C#CNC:

conformer	shape	energy above the lowest (kcal/mol)
1	C8-C9-O10-C11 178°	0.00
2	C8-C9-O10-C11 177°	0.10
3	C8-C9-O10-C11 178°	0.45
4	C8-C9-O10-C11 170°	1.50

CS[C@H](C(=O)CCc1cc(Cl)cnn1)[C@H](C)O:

conformer	shape	energy above the lowest (kcal/mol)
1	C1-S2-C3-C4 67°; S2-C3-C4-O5 -95°; C3-C4-C6-C7 -149°; C4-C6-C7-C8 70°; C6-C7-C8-C9 -98°; hydrogen bond O17-H···O5 2.01 Å	0.00
2	C1-S2-C3-C4 90°; S2-C3-C4-O5 133°; C3-C4-C6-C7 -161°; C4-C6-C7-C8 63°; C6-C7-C8-C9 -168°; hydrogen bond O17-H···N14 1.98 Å	0.53
3	C1-S2-C3-C4 62°; S2-C3-C4-O5 -95°; C3-C4-C6-C7 -164°; C4-C6-C7-C8 -174°; C6-C7-C8-C9 -114°; hydrogen bond O17-H···O5 2.01 Å	2.09
4	C1-S2-C3-C4 -60°; S2-C3-C4-O5 123°; C3-C4-C6-C7 -145°; C4-C6-C7-C8 66°; C6-C7-C8-C9 -107°	2.38
5	C1-S2-C3-C4 66°; S2-C3-C4-O5 -91°; C3-C4-C6-C7 87°; C4-C6-C7-C8 70°; C6-C7-C8-C9 -87°	2.51

CS[C@H](C(=O)CCc1cc(Cl)cnn1)[C@@H](C)O:

conformer	shape	energy above the lowest (kcal/mol)
1	C1-S2-C3-C4 70°; S2-C3-C4-O5 -92°; C3-C4-C6-C7 -148°; C4-C6-C7-C8 68°; C6-C7-C8-C9 -98°	0.00
2	C1-S2-C3-C4 65°; S2-C3-C4-O5 -87°; C3-C4-C6-C7 176°; C4-C6-C7-C8 -62°; C6-C7-C8-C9 145°	0.97
3	C1-S2-C3-C4 66°; S2-C3-C4-O5 -98°; C3-C4-C6-C7 -136°; C4-C6-C7-C8 78°; C6-C7-C8-C9 81°	1.58
4	C1-S2-C3-C4 60°; S2-C3-C4-O5 -79°; C3-C4-C6-C7 -79°; C4-C6-C7-C8 -66°; C6-C7-C8-C9 107°	3.39
5	C1-S2-C3-C4 -128°; S2-C3-C4-O5 -93°; C3-C4-C6-C7 -167°; C4-C6-C7-C8 -180°; C6-C7-C8-C9 -160°	4.48

C=C[C@H]1C[C@H]1S:

conformer	shape	energy above the lowest (kcal/mol)
1	C1-C2-C3-C4 147°; C4-C5-S6-H14 141°	0.00
2	C1-C2-C3-C4 24°; C4-C5-S6-H14 144°	1.62
3	C1-C2-C3-C4 24°; C4-C5-S6-H14 -76°	1.95
4	C1-C2-C3-C4 15°; C4-C5-S6-H14 54°	2.38